Bonds broken and formed (computed, gas phase, 298.15 K, bond dissociation enthalpies in kcal/mol, machine-learned potential, ±0.5 kcal/mol)

CC(N=O)c1ccc(F)cc1 + hydrogen bromide, Br → Fc1ccc(Br)cc1 + CCN=O; broken C-C in CC(N=O)c1ccc(F)cc1 72.1, Br-H in hydrogen bromide, Br 87.2; formed C-Br in Fc1ccc(Br)cc1 82.2, C-H in CCN=O 69.3; ΔH 159.3 - 151.5 = 7.8 kcal/mol